## Binding of pairs of molecules, computed (gas phase, best geometry found, against the relaxed molecules far apart, ±0.004 eV)

{"pair": "C[NH3+] with N", "energy_gained_on_contact_ev": 1.006}
{"pair": "C#C[C@@H](C)CO with CS", "energy_gained_on_contact_ev": 0.140}
{"pair": "CNC with CF", "energy_gained_on_contact_ev": 0.144}
{"pair": "CC#C[P@@H]C with O", "energy_gained_on_contact_ev": 0.186}
{"pair": "N#CCS with FC(F)F", "energy_gained_on_contact_ev": 0.176}
{"pair": "CS with OC=O", "energy_gained_on_contact_ev": 0.317}
{"pair": "O=C1NC[C@@H]1Br with O=c1cccc[nH]1", "energy_gained_on_contact_ev": 0.763}
{"pair": "C[C@@H](N)C(F)F with N#Cc1ccccc1", "energy_gained_on_contact_ev": 0.202}